Acidities of CC(=O)OC=C=CCl, calculated (gas phase, 298.15 K, machine-learned potential, ±1.9 kJ/mol)

| ion formed | atom | deprotonation enthalpy (kJ/mol) |
| --- | --- | --- |
| [CH2-]C(=O)OC=C=CCl | C | 1483 |